# Computed isomers (isolated molecules, 298.15 K)

## C13H15NO (±1 kJ/mol)

{"isomer": "CC#C/C(Cc1ccc(OC)cc1)=N\\C", "enthalpy_above_the_lowest_of_these_kj_per_mol": 0}
{"isomer": "CC#C/C(Cc1ccc(OC)cc1)=N/C", "enthalpy_above_the_lowest_of_these_kj_per_mol": 19}

## C7H6BrF3N2 (±2 kJ/mol)

{"isomer": "FC(F)(F)CNc1ccnc(Br)c1", "enthalpy_above_the_lowest_of_these_kj_per_mol": 0}
{"isomer": "CCc1ncc(Br)c(C(F)(F)F)n1", "enthalpy_above_the_lowest_of_these_kj_per_mol": 17}

## C9H8ClNO2 (±1 kJ/mol)

{"isomer": "O=[N+]([O-])C/C=C/c1ccc(Cl)cc1", "enthalpy_above_the_lowest_of_these_kj_per_mol": 0}
{"isomer": "O=[N+]([O-])C/C=C\\c1ccc(Cl)cc1", "enthalpy_above_the_lowest_of_these_kj_per_mol": 6}

## C10H16N6O2 (±1.2 kJ/mol)

{"isomer": "CO[C@@H]1C[C@@H](/C=N\\c2nnn[nH]2)CC[C@@H]1C(N)=O", "enthalpy_above_the_lowest_of_these_kj_per_mol": 0}
{"isomer": "CO[C@@H]1C[C@@H](/C=N/c2nnn[nH]2)CC[C@@H]1C(N)=O", "enthalpy_above_the_lowest_of_these_kj_per_mol": 1}
{"isomer": "CO[C@@H]1C[C@@H](/C=N/c2nnn[nH]2)CC[C@H]1C(N)=O", "enthalpy_above_the_lowest_of_these_kj_per_mol": 5}
{"isomer": "CO[C@@H]1C[C@@H](/C=N\\c2nnn[nH]2)CC[C@H]1C(N)=O", "enthalpy_above_the_lowest_of_these_kj_per_mol": 14}

## C5H9FNP (±0.8 kJ/mol)

{"isomer": "CP(C)/C=C\\C=N\\F", "enthalpy_above_the_lowest_of_these_kj_per_mol": 0}
{"isomer": "CP(C)/C=C\\C=N/F", "enthalpy_above_the_lowest_of_these_kj_per_mol": 2}
{"isomer": "CP(C)/C=C/C=N\\F", "enthalpy_above_the_lowest_of_these_kj_per_mol": 4}

## C5H10FN (±0.7 kJ/mol)

{"isomer": "CN(C)C/C=C\\F", "enthalpy_above_the_lowest_of_these_kj_per_mol": 0}
{"isomer": "CN(C)C/C=C/F", "enthalpy_above_the_lowest_of_these_kj_per_mol": 0}